Calculated tautomeric equilibria (isolated molecules, 298.15 K, ±0.7 kcal/mol):

tautomer A,tautomer B,ΔH (A to B) (kcal/mol),ΔG (A to B) (kcal/mol)
C=Cc1cccc(S(=O)(=O)NCC(=O)O)c1,C=Cc1cccc(S(=O)(=O)NC=C(O)O)c1,19.4,19.7
C=Cc1cccc(S(=O)(=O)NCC(N)=O)c1,C=Cc1cccc(S(=O)(=O)NCC(=N)O)c1,13.2,12.9
C=Cc1cccc(S(=O)(=O)NCC=O)c1,C=Cc1cccc(S(=O)(=O)NC=CO)c1,6.6,6.2
C=Cc1cccc(S(=O)(=O)NCNC(C)=O)c1,C=Cc1cccc(S(=O)(=O)NCN=C(C)O)c1,14.8,15.3
C=Cc1cccc(S(=O)(=O)NCNC(C)=O)c1,C=Cc1cccc(S(=O)(=O)NCNC(=C)O)c1,27.7,28.1